Heats of reaction, calculated (isolated molecules, 298.15 K, from a machine-learned potential, ±0.7 kcal/mol)

{"reaction": "CS(=O)C1C(=O)NC(=O)C1C(F)F + ClCl → CS(=O)C1C(=O)NC(=O)C1C(F)(F)Cl + Cl", "type": "chlorination of a saturated carbon", "heat_of_reaction_kcal_per_mol": -26.9, "delta_g_kcal_per_mol": -25.9}
{"reaction": "CSC1C(=O)NC(=O)C1C(=O)O + CN → CNC(=O)C1C(=O)NC(=O)C1SC + O", "type": "condensation of the acid with methylamine", "heat_of_reaction_kcal_per_mol": -11.4, "delta_g_kcal_per_mol": -11.0}
{"reaction": "CSC1C(=O)NC(=O)C1Cl → CSC1=CC(=O)NC1=O + Cl", "type": "loss of hydrogen chloride", "heat_of_reaction_kcal_per_mol": 7.9, "delta_g_kcal_per_mol": -2.9}
{"reaction": "CSC1C(=O)NC(=O)C1O → CSC1=CC(=O)NC1=O + O", "type": "loss of water", "heat_of_reaction_kcal_per_mol": 5.7, "delta_g_kcal_per_mol": -5.6}
{"reaction": "CSC1CC(=O)NC1=O + ClCl → CSC1(Cl)CC(=O)NC1=O + Cl", "type": "chlorination of a saturated carbon", "heat_of_reaction_kcal_per_mol": -27.0, "delta_g_kcal_per_mol": -26.1}
{"reaction": "C[Si](C)(C)C1C(=O)NC(=O)C1CC(=O)O + ClCl → C[Si](C)(C)C1C(=O)NC(=O)C1(Cl)CC(=O)O + Cl", "type": "chlorination of a saturated carbon", "heat_of_reaction_kcal_per_mol": -26.3, "delta_g_kcal_per_mol": -25.3}
{"reaction": "Cc1ccc(C2C(=O)NC(=O)C2S)cc1 + ClCl → Cc1ccc(C2(Cl)C(=O)NC(=O)C2S)cc1 + Cl", "type": "chlorination of a saturated carbon", "heat_of_reaction_kcal_per_mol": -25.1, "delta_g_kcal_per_mol": -23.8}
{"reaction": "N#CC1C(=O)NC(=O)C1C1CCC1 + [H][H] → CCC(C)C1C(=O)NC(=O)C1C#N", "type": "opening of the four-membered ring with hydrogen", "heat_of_reaction_kcal_per_mol": -35.6, "delta_g_kcal_per_mol": -27.8}